Computed tautomers (isolated molecules, 298.15 K, from a machine-learned potential, ±1.7 kJ/mol)

{"tautomer_a": "COCC(C)N=O", "tautomer_b": "COCC(C)=NO", "delta_h_a_to_b_kj_per_mol": -71.6, "delta_g_a_to_b_kj_per_mol": -71.7, "b_at_equilibrium": ">99"}
{"tautomer_a": "COCC(CC#N)N=O", "tautomer_b": "COCC(CC#N)=NO", "delta_h_a_to_b_kj_per_mol": -71.2, "delta_g_a_to_b_kj_per_mol": -71.0, "b_at_equilibrium": ">99"}
{"tautomer_a": "COCC(N=O)B(O)O", "tautomer_b": "COCC(=NO)B(O)O", "delta_h_a_to_b_kj_per_mol": -72.0, "delta_g_a_to_b_kj_per_mol": -68.8, "b_at_equilibrium": ">99"}
{"tautomer_a": "COCC(N=O)P(C)C", "tautomer_b": "COCC(=NO)P(C)C", "delta_h_a_to_b_kj_per_mol": -60.1, "delta_g_a_to_b_kj_per_mol": -59.7, "b_at_equilibrium": ">99"}
{"tautomer_a": "COCC(N=O)[N+](=O)[O-]", "tautomer_b": "COCC(=NO)[N+](=O)[O-]", "delta_h_a_to_b_kj_per_mol": -52.3, "delta_g_a_to_b_kj_per_mol": -49.2, "b_at_equilibrium": ">99"}
{"tautomer_a": "COCC(N=O)c1ccc(N)cc1", "tautomer_b": "COCC(=NO)c1ccc(N)cc1", "delta_h_a_to_b_kj_per_mol": -69.6, "delta_g_a_to_b_kj_per_mol": -65.9, "b_at_equilibrium": ">99"}
{"tautomer_a": "COCC(N=O)c1ccc(N)cc1", "tautomer_b": "COCC(NO)=C1C=CC(=N)C=C1", "delta_h_a_to_b_kj_per_mol": 61.7, "delta_g_a_to_b_kj_per_mol": 64.8, "b_at_equilibrium": "<1"}